Computed deprotonation enthalpy by substituent (isolated molecules, 298.15 K, machine-learned potential, ±2 kJ/mol)

substituent: molecule; product; deprotonation enthalpy (kJ/mol)
formyl: O=CC(O)C(=O)OCC1CC1; O=C[C-](O)C(=O)OCC1CC1; 1407.2
methylsulfonyl: CS(=O)(=O)C(O)C(=O)OCC1CC1; CS(=O)(=O)[C-](O)C(=O)OCC1CC1; 1463.8
benzyl: O=C(OCC1CC1)C(O)Cc1ccccc1; O=C(OCC1CC1)[C-](O)Cc1ccccc1; 1541.1
cyclopropyl: O=C(OCC1CC1)C(O)C1CC1; O=C(OCC1CC1)[C-](O)C1CC1; 1547.3
tert-butyl: CC(C)(C)C(O)C(=O)OCC1CC1; CC(C)(C)[C-](O)C(=O)OCC1CC1; 1550.4
isopropyl: CC(C)C(O)C(=O)OCC1CC1; CC(C)[C-](O)C(=O)OCC1CC1; 1552.5
dimethylamino: CN(C)C(O)C(=O)OCC1CC1; CN(C)[C-](O)C(=O)OCC1CC1; 1560.0
hydroxy: O=C(OCC1CC1)C(O)O; O=C(OCC1CC1)[C-](O)O; 1567.7